Distorted molecules: computed positions (Å), displacements from the relaxed shape (Å), forces (eV/Å, ±0.009) and work on the way back, half of force times distance (eV); atoms in the order of the SMILES, hydrogens last

OCC[C@H]1CC[C@@H](C(F)(F)F)C1

atom x y z dx dy dz Fx Fy Fz work
O1 -1.381 0.724 2.987 0.000 0.000 0.000 -0.002 0.003 0.025 0.000
C2 -0.283 1.466 2.468 0.000 0.000 0.000 0.020 -0.028 -0.016 0.000
C3 -0.519 1.676 0.987 0.000 0.000 0.000 0.016 -0.004 0.014 0.000
C4 -0.668 0.382 0.205 0.000 0.000 0.000 -0.016 0.001 0.013 0.000
C5 -0.826 0.585 -1.299 0.000 0.000 0.000 -0.027 -0.017 -0.007 0.000
C6 -0.621 -0.816 -1.874 0.000 0.000 0.000 0.010 -0.008 0.005 0.000
C7 0.420 -1.477 -0.939 0.000 0.000 0.000 -0.171 -0.382 0.171 0.000
C8 1.743 -1.672 -1.624 0.000 0.000 0.000 -1.826 -3.359 1.646 0.000
F9 2.669 -2.167 -0.789 0.000 0.000 0.000 0.216 -0.525 0.466 0.000
F10 2.197 -0.614 -2.075 -0.039 -0.092 0.039 2.042 4.895 -2.056 0.305
F11 1.652 -2.523 -2.655 0.000 0.000 0.000 -0.184 -0.673 -0.261 0.000
C12 0.546 -0.548 0.286 0.000 0.000 0.000 -0.012 -0.017 -0.013 0.000
H13 -1.254 0.613 3.930 0.000 0.000 0.000 -0.003 0.001 -0.022 0.000
H14 -0.201 2.434 2.970 0.000 0.000 0.000 -0.003 0.009 0.008 0.000
H15 0.654 0.923 2.626 0.000 0.000 0.000 -0.015 0.007 0.000 0.000
H16 -1.416 2.285 0.859 0.000 0.000 0.000 -0.012 0.012 -0.003 0.000
H17 0.323 2.247 0.584 0.000 0.000 0.000 0.003 0.004 -0.001 0.000
H18 -1.543 -0.155 0.580 0.000 0.000 0.000 0.013 0.007 -0.008 0.000
H19 -1.789 1.016 -1.573 0.000 0.000 0.000 0.006 0.009 -0.002 0.000
H20 -0.042 1.257 -1.657 0.000 0.000 0.000 -0.001 0.010 0.002 0.000
H21 -0.299 -0.813 -2.914 0.000 0.000 0.000 -0.006 0.001 -0.002 0.000
H22 -1.552 -1.379 -1.824 0.000 0.000 0.000 0.011 0.013 -0.005 0.000
H23 0.098 -2.474 -0.643 0.000 0.000 0.000 -0.074 0.013 0.043 0.000
H24 1.458 0.048 0.207 0.000 0.000 0.000 0.007 0.014 0.017 0.000
H25 0.597 -1.107 1.218 0.000 0.000 0.000 0.009 0.011 -0.015 0.000

Sum of the work: 0.305 eV. Energy above the relaxed shape: 0.270 eV

O=C[C@H]1N[C@H]1[C@@H]1CO1

atom x y z dx dy dz Fx Fy Fz work
O1 -0.346 2.375 -0.838 0.073 0.028 -0.065 -0.309 -5.599 -3.530 -0.025
C2 -0.459 1.294 -1.679 0.032 -0.138 -0.115 0.487 7.844 4.025 0.765
C3 0.528 0.285 -1.773 0.111 0.022 -0.239 -3.832 8.268 18.024 2.276
N4 1.559 0.271 -0.756 -0.030 -0.051 -0.100 3.367 5.340 1.730 0.273
C5 0.491 -0.543 -0.486 0.000 0.011 -0.209 0.259 -2.322 1.334 0.152
C6 -0.149 -0.421 0.781 0.205 -0.176 -0.122 -5.971 6.717 3.117 1.393
C7 -0.222 -1.163 2.015 0.141 -0.006 -0.031 -5.436 6.441 2.354 0.439
O8 -1.398 -1.337 1.266 0.046 -0.189 0.156 1.349 1.130 -2.201 0.247
H9 -1.268 1.459 -2.334 -0.013 0.029 0.023 -0.956 -0.679 -0.966 0.015
H10 0.671 -0.112 -2.484 0.110 0.135 -0.008 3.430 -9.371 -16.739 0.377
H11 1.617 1.343 -0.053 0.102 0.153 0.075 -0.922 -3.996 -2.960 0.464
H12 0.782 -1.547 -0.428 0.090 0.062 -0.019 0.412 -1.943 -1.625 0.026
H13 -0.510 0.786 1.062 0.081 -0.013 -0.009 1.013 -3.366 -1.224 -0.068
H14 0.282 -1.929 1.976 0.024 0.115 -0.038 5.314 -7.952 0.761 0.408
H15 -0.564 -0.713 3.054 0.042 0.064 0.025 1.794 -0.513 -2.099 0.005

Sum of the work: 6.747 eV. Energy above the relaxed shape: 6.607 eV

C[S@](=O)[C@](O)(C#N)CS

atom x y z dx dy dz Fx Fy Fz work
C1 0.857 -0.497 2.064 0.006 0.011 0.011 -0.618 0.171 -0.756 0.005
S2 1.295 0.022 0.389 -0.034 0.004 -0.019 1.040 0.785 0.854 0.024
O3 1.738 1.460 0.556 -0.013 0.015 0.015 -0.307 -0.514 -0.323 0.004
C4 -0.387 0.306 -0.304 0.026 0.005 -0.027 -1.640 -0.236 1.019 0.036
O5 -0.904 1.485 0.284 -0.057 0.004 -0.020 2.621 0.354 -0.130 0.073
C6 -1.266 -0.823 0.103 0.031 -0.020 0.007 -1.058 -1.086 0.015 0.005
N7 -1.985 -1.713 0.375 -0.018 -0.006 0.009 1.288 1.480 -0.411 0.018
C8 -0.284 0.442 -1.811 0.002 0.009 -0.015 1.105 0.108 0.214 0.000
S9 0.231 -1.065 -2.658 0.003 0.010 -0.014 -0.003 -0.018 -0.090 -0.001
H10 0.441 -1.481 1.998 0.011 0.028 -0.009 -0.365 -0.585 0.041 0.010
H11 1.730 -0.533 2.669 -0.037 -0.027 0.032 0.912 0.133 0.175 0.016
H12 0.151 0.208 2.480 0.013 0.001 0.021 -0.210 0.164 -0.006 0.001
H13 -0.011 2.003 0.441 0.015 0.003 -0.013 -1.755 -0.737 -0.119 0.013
H14 -1.222 0.808 -2.155 0.011 0.008 0.030 -0.656 0.268 -0.401 0.009
H15 0.495 1.210 -1.992 0.016 0.027 0.008 -0.403 -0.403 -0.103 0.009
H16 -0.890 -1.771 -2.439 0.011 -0.013 -0.014 0.052 0.118 0.021 0.001

Sum of the work: 0.224 eV. Energy above the relaxed shape: 0.231 eV

CC(=O)OCN(C=O)CS

atom x y z dx dy dz Fx Fy Fz work
C1 -0.588 2.492 1.488 -0.168 0.011 0.129 28.696 -12.413 -11.794 3.239
C2 -0.467 1.017 1.299 0.019 0.027 -0.017 -2.527 -3.185 1.478 0.080
O3 -1.478 0.284 1.376 0.002 -0.036 -0.046 2.838 1.633 -0.550 0.014
O4 0.854 0.389 1.139 0.112 -0.063 0.024 -2.898 3.262 -0.958 0.277
C5 0.796 -0.994 0.770 0.047 -0.034 -0.112 -5.709 0.095 5.826 0.462
N6 0.124 -1.365 -0.423 -0.175 -0.070 0.006 19.186 8.504 0.774 1.974
C7 -0.973 -1.705 -0.482 -0.027 0.121 0.156 -11.847 -6.582 -12.003 1.175
O8 -1.416 -2.121 -1.690 0.003 -0.138 0.052 0.235 2.208 3.717 0.055
C9 1.043 -0.743 -1.521 0.029 0.047 0.055 -5.101 -0.354 -1.875 0.134
S10 0.380 0.888 -2.229 -0.004 0.102 0.004 -1.259 -1.794 -0.255 0.089
H11 0.512 2.766 1.908 0.081 -0.042 -0.044 -2.973 0.013 -0.375 0.112
H12 -0.200 2.687 0.203 0.078 -0.154 -0.138 -1.628 0.171 3.445 0.314
H13 -1.245 2.860 1.718 0.101 -0.015 -0.043 -21.869 11.726 7.666 1.357
H14 1.813 -1.106 0.926 0.022 0.136 -0.086 1.773 -1.995 -0.413 0.098
H15 -0.037 -1.372 1.713 -0.155 0.093 0.103 2.944 0.071 -2.517 0.354
H16 -1.381 -2.099 0.284 0.078 0.005 -0.005 -3.526 -1.791 5.689 0.156
H17 0.937 -1.365 -2.379 -0.037 0.164 -0.011 -0.015 -0.745 -0.433 0.058
H18 2.045 -0.683 -1.283 -0.002 -0.075 0.009 1.694 0.367 1.252 0.010
H19 -0.762 0.281 -2.940 -0.049 0.033 -0.159 1.989 0.809 1.327 0.141

Sum of the work: 10.101 eV. Energy above the relaxed shape: 9.222 eV

NC(=O)/C=C/CB(O)O

atom x y z dx dy dz Fx Fy Fz work
N1 3.350 0.112 0.697 0.040 0.053 -0.020 -1.992 -1.393 1.519 0.092
C2 2.271 0.475 -0.150 -0.046 0.095 0.011 2.632 -4.002 2.877 0.235
O3 2.513 1.148 -1.076 0.045 -0.069 -0.046 -0.496 2.749 -2.696 0.044
C4 1.071 -0.352 0.110 0.030 0.002 0.054 -2.170 1.783 -2.419 0.096
C5 0.012 -0.207 -0.733 0.003 -0.038 0.039 0.809 1.169 -1.171 0.044
C6 -1.362 -0.780 -0.646 -0.025 0.008 -0.027 1.328 -0.640 2.055 0.047
B7 -2.380 0.105 0.131 -0.003 -0.074 0.043 0.270 0.561 -0.894 0.040
O8 -3.707 -0.139 -0.010 -0.004 -0.050 0.035 1.312 -1.757 -1.056 -0.023
O9 -1.979 1.197 0.802 0.018 -0.046 -0.047 2.082 1.422 1.380 0.046
H10 3.292 -0.670 1.377 0.067 0.059 0.048 -0.286 1.139 -0.937 -0.002
H11 4.268 0.428 0.552 0.050 -0.025 -0.006 0.830 0.699 -0.601 -0.014
H12 0.967 -1.038 0.871 -0.006 0.009 -0.017 0.333 -1.163 1.853 0.022
H13 0.193 0.494 -1.595 0.033 -0.043 -0.013 -0.178 -0.585 0.951 -0.003
H14 -1.790 -1.109 -1.537 -0.048 -0.020 0.049 -0.422 -0.301 -1.738 0.029
H15 -1.286 -1.676 -0.031 -0.010 0.017 -0.023 -0.076 -0.406 0.176 0.005
H16 -4.222 0.454 0.464 0.021 -0.080 0.018 -1.465 1.627 1.302 0.069
H17 -0.986 1.396 0.919 0.058 0.039 0.048 -2.513 -0.901 -0.601 0.105

Sum of the work: 0.833 eV. Energy above the relaxed shape: 0.851 eV

CC(=O)N/C=C/CC(F)F

atom x y z dx dy dz Fx Fy Fz work
C1 -0.042 -2.127 3.143 0.042 -0.082 -0.023 -1.712 3.633 4.641 0.238
C2 0.594 -1.615 1.979 0.009 -0.054 0.073 -7.031 3.948 -1.459 0.191
O3 1.644 -1.805 1.664 -0.091 0.027 0.035 10.969 -2.882 -2.179 0.576
N4 -0.132 -0.761 1.098 0.077 0.047 0.021 -5.538 0.125 2.576 0.183
C5 0.259 -0.308 -0.162 0.014 0.006 -0.019 -0.007 -0.972 0.731 0.010
C6 -0.520 0.319 -1.052 -0.018 -0.095 -0.077 -4.205 0.501 4.413 0.156
C7 -0.003 0.877 -2.207 -0.021 -0.055 0.071 1.131 2.729 -5.486 0.282
C8 -0.032 2.393 -2.284 -0.054 -0.046 0.032 4.450 2.320 0.728 0.162
F9 0.544 3.049 -3.505 0.085 0.174 0.022 -1.465 -2.129 1.472 0.231
F10 -1.255 2.844 -2.170 -0.009 -0.069 -0.010 -0.712 0.602 0.164 0.018
H11 -0.166 -3.139 3.051 0.148 -0.036 0.000 -0.943 -2.415 -0.190 0.026
H12 0.607 -1.982 4.093 -0.008 -0.040 0.101 -0.692 -0.162 -1.816 0.086
H13 -0.982 -1.474 3.393 0.021 0.034 -0.001 1.305 -1.854 -0.480 0.018
H14 -1.213 -0.657 1.465 -0.062 -0.050 0.103 3.621 0.072 -1.937 0.214
H15 1.279 -0.614 -0.415 0.011 -0.026 -0.061 -0.325 0.266 0.124 0.009
H16 -1.705 0.743 -0.722 -0.180 0.083 -0.006 3.639 -1.603 -0.924 0.391
H17 -0.540 0.701 -3.120 0.055 0.106 -0.004 -1.062 -0.906 -0.508 0.076
H18 0.978 0.637 -2.573 -0.061 0.047 -0.127 0.866 -0.586 0.754 0.088
H19 0.780 2.858 -1.565 0.137 -0.037 -0.018 -2.288 -0.685 -0.625 0.138

Sum of the work: 3.094 eV. Energy above the relaxed shape: 3.226 eV